**Bond strengths (computed, gas phase, 298.15 K, from a machine-learned potential, ±0.5 kcal/mol)**

CC(C)CC(=O)CC#N

bond	radicals formed	bond dissociation enthalpy (kcal/mol)
C-C	methyl radical, [CH3] + C[CH]CC(=O)CC#N	88.6
C-C	isopropyl radical, C[CH]C + [CH2]C(=O)CC#N	82.2
C-C	[CH2]C(C)C + N#CC[C]=O	87.1
C-C	CC(C)C[C]=O + [CH2]C#N	74.9
C-C	[CH2]C(=O)CC(C)C + [C]#N	113.0
C-H	[CH2]C(C)CC(=O)CC#N + hydrogen atom, [H]	102.0
C-H	C[C](C)CC(=O)CC#N + hydrogen atom, [H]	96.5
C-H	CC(C)[CH]C(=O)CC#N + hydrogen atom, [H]	91.3
C-H	CC(C)CC(=O)[CH]C#N + hydrogen atom, [H]	89.5

CC(=O)CC=CCCl

bond	radicals formed	bond dissociation enthalpy (kcal/mol)
C-C	methyl radical, [CH3] + O=[C]CC=CCCl	84.7
C-C	acetyl radical, C[C]=O + [CH2]C=CCCl	68.3
C-C	[CH2]C(C)=O + [CH]=CCCl	95.8
C-C	[CH]=CCC(C)=O + [CH2]Cl	99.6
C-Cl	[CH2]C=CCC(C)=O + chlorine atom, [Cl]	69.9
C-H	[CH2]C(=O)CC=CCCl + hydrogen atom, [H]	96.4
C-H	CC(=O)[CH]C=CCCl + hydrogen atom, [H]	80.6
C-H	CC(=O)C[C]=CCCl + hydrogen atom, [H]	109.1
C-H	CC(=O)CC=[C]CCl + hydrogen atom, [H]	109.1
C-H	CC(=O)CC=C[CH]Cl + hydrogen atom, [H]	84.4